Geometry and vibrations (calculated, isolated molecules, Å, at the energy minimum)

**COC(=O)c1ccc(C(F)F)c(N)c1NC(C)=O, C11H12F2N2O3**

Vibrational wavenumbers, cm⁻¹: 20, 44, 57, 67, 85, 86, 106, 132, 153, 168, 187, 238, 252, 288, 305, 317, 330, 358, 392, 409, 466, 482, 528, 538, 567, 580, 611, 624, 648, 658, 685, 726, 759, 793, 812, 835, 864, 935, 956, 977, 987, 1037, 1062, 1066, 1080, 1130, 1181, 1186, 1216, 1228, 1246, 1271, 1305, 1316, 1327, 1354, 1391, 1410, 1419, 1479, 1481, 1494, 1496, 1497, 1508, 1512, 1574, 1610, 1658, 1668, 1742, 1746, 3060, 3069, 3078, 3144, 3153, 3154, 3185, 3220, 3238, 3478, 3534, 3670
Zero-point energy: 6.242 eV
Entropy at 298.15 K (vibrations below 60 cm^-1 counted as 60): 564.9 J/(mol K)
Rotational constants (GHz): 0.529, 0.302, 0.202

30
COC(=O)c1ccc(C(F)F)c(N)c1NC(C)=O C11H12F2N2O3
H -4.297 -1.812 -0.034
H 3.389 1.251 0.174
H 3.533 1.063 -2.120
C 1.063 -1.430 1.952
N 2.601 0.743 0.532
N 0.225 -0.466 1.474
O -2.432 -0.506 1.139
O 2.080 -1.794 1.380
H -1.802 0.986 -2.350
F 3.241 2.870 -1.352
C 0.281 0.141 0.205
C -4.389 -0.848 -0.527
C 2.757 1.830 -2.100
H 1.413 -1.785 4.011
H -0.696 -0.437 1.889
H -0.313 -1.655 3.625
F 2.601 2.298 -3.359
C 1.479 0.713 -0.275
H 0.317 1.910 -3.244
C 1.464 1.324 -1.540
C -0.898 0.257 -0.550
H -4.813 -0.129 0.167
H 2.826 -0.148 0.958
C 0.648 -2.022 3.274
O -3.107 -0.400 -0.986
H 0.612 -3.103 3.168
C -2.192 -0.255 -0.026
C 0.293 1.428 -2.279
C -0.887 0.905 -1.787
H -4.999 -0.929 -1.419

**COc1ccccc1/C(=N/OC(C)(C)C)N(C)C, C14H22N2O2**

Vibrational wavenumbers, cm⁻¹: 27, 39, 58, 63, 86, 96, 124, 138, 156, 191, 193, 214, 227, 236, 255, 258, 269, 274, 294, 325, 330, 360, 360, 368, 434, 439, 465, 490, 500, 537, 574, 587, 658, 700, 738, 765, 771, 802, 812, 866, 900, 931, 936, 955, 963, 990, 992, 1000, 1048, 1058, 1063, 1076, 1086, 1097, 1128, 1141, 1173, 1179, 1182, 1213, 1236, 1249, 1279, 1281, 1291, 1307, 1320, 1335, 1398, 1400, 1410, 1421, 1442, 1470, 1474, 1474, 1491, 1493, 1493, 1495, 1501, 1504, 1505, 1506, 1511, 1516, 1527, 1528, 1540, 1630, 1649, 1658, 2992, 2998, 3022, 3038, 3039, 3044, 3079, 3082, 3091, 3113, 3116, 3124, 3127, 3136, 3139, 3140, 3155, 3183, 3185, 3194, 3209, 3220
Zero-point energy: 9.358 eV
Entropy at 298.15 K (vibrations below 60 cm^-1 counted as 60): 597.2 J/(mol K)
Rotational constants (GHz): 0.665, 0.264, 0.228

40
COc1ccccc1/C(=N/OC(C)(C)C)N(C)C C14H22N2O2
C -1.340 3.096 1.323
H -1.581 -2.840 -4.331
C 0.442 -1.078 -2.273
H -1.730 2.748 0.369
H 2.496 -2.530 1.150
H 2.479 -2.092 -0.568
C 0.148 -0.452 0.137
H 0.370 2.863 3.438
C -1.200 1.935 2.293
H -2.153 -1.765 -0.222
C -0.333 -1.115 -1.103
C 2.347 0.099 1.041
H 2.988 -0.291 1.832
H -3.246 1.926 2.962
C 2.402 -0.308 -3.354
C 1.868 -2.163 0.339
H 2.719 -1.299 -3.684
H -2.397 0.388 3.192
N 1.318 -0.883 0.741
N -0.647 0.465 0.575
C -2.530 1.234 2.518
H 1.862 0.188 -4.162
H -2.978 -2.888 -2.286
H 0.577 -1.677 -4.337
C -0.598 2.393 3.608
H -2.931 0.871 1.574
H 1.896 1.023 1.380
H -2.021 3.842 1.732
C -1.562 -1.760 -1.127
C -0.008 -1.702 -3.431
H 1.070 -2.882 0.174
H -0.460 1.544 4.277
O -0.224 0.992 1.801
H -0.370 3.563 1.155
O 1.610 -0.387 -2.184
H 3.273 0.280 -3.085
C -2.022 -2.386 -2.283
C -1.240 -2.358 -3.426
H 2.962 0.294 0.154
H -1.256 3.115 4.089

**O=C(/C=C/C1CC1)CCO, C8H12O2**

Vibrational wavenumbers, cm⁻¹: 35, 56, 89, 122, 158, 178, 237, 267, 348, 396, 414, 493, 550, 566, 682, 782, 821, 836, 842, 892, 915, 922, 968, 981, 1010, 1055, 1064, 1083, 1097, 1108, 1131, 1206, 1208, 1215, 1225, 1254, 1288, 1327, 1388, 1400, 1426, 1433, 1450, 1475, 1511, 1513, 1674, 1738, 3026, 3028, 3073, 3106, 3143, 3150, 3154, 3170, 3178, 3238, 3251, 3792
Zero-point energy: 5.092 eV
Entropy at 298.15 K (vibrations below 60 cm^-1 counted as 60): 428.1 J/(mol K)
Rotational constants (GHz): 4.889, 0.457, 0.441

22
O=C(/C=C/C1CC1)CCO C8H12O2
C -0.626 2.619 2.505
C 0.825 -2.191 -3.013
C -0.398 0.691 0.846
H 1.493 -2.996 -3.313
H -0.054 3.087 3.290
C -1.637 1.590 2.885
H -2.534 1.513 2.290
H -0.835 3.246 1.652
H 1.096 -0.803 0.924
C 0.210 -0.683 -1.091
H 1.034 -2.635 -0.905
C -0.342 1.158 2.229
H 0.385 -0.461 -3.689
O 1.037 -1.130 -3.921
H -1.118 1.170 0.188
C 0.359 -0.283 0.324
C 1.123 -1.781 -1.583
H -0.202 -2.560 -3.081
H 0.387 0.678 2.866
O -0.603 -0.155 -1.833
H -1.757 1.351 3.930
H 2.153 -1.423 -1.499

**O=C(/C=C\C1CC1)CCO, C8H12O2**

Vibrational wavenumbers, cm⁻¹: 31, 53, 73, 108, 176, 222, 244, 278, 316, 413, 431, 541, 545, 612, 704, 767, 777, 823, 839, 893, 908, 916, 956, 976, 1011, 1051, 1064, 1080, 1098, 1111, 1150, 1171, 1209, 1213, 1215, 1255, 1294, 1345, 1388, 1400, 1433, 1449, 1476, 1479, 1511, 1512, 1660, 1731, 3027, 3030, 3075, 3107, 3124, 3148, 3152, 3175, 3236, 3241, 3253, 3796
Zero-point energy: 5.100 eV
Entropy at 298.15 K (vibrations below 60 cm^-1 counted as 60): 426.9 J/(mol K)
Rotational constants (GHz): 3.703, 0.550, 0.509

22
O=C(/C=C\C1CC1)CCO C8H12O2
H 2.936 -0.771 -2.413
C -0.527 0.164 0.946
H 1.654 -1.867 -3.102
O -2.366 -1.459 2.658
H -3.046 0.403 2.059
H -2.556 0.227 3.745
C 1.172 0.294 -3.216
H -0.173 0.040 3.035
C 0.857 -0.232 -1.829
O -1.241 -0.527 0.235
H 2.295 1.046 -0.856
C 1.903 -0.897 -2.701
C -2.304 -0.049 2.723
H 0.415 0.148 -3.970
C 1.340 0.553 -0.695
H 1.273 1.349 1.234
H -0.875 1.561 2.516
C 0.760 0.735 0.505
C -0.925 0.478 2.373
H 1.708 1.230 -3.279
H -2.221 -1.679 1.733
H -0.079 -0.746 -1.701

**CC(C)(C)c1ncccc1C(=O)O, C10H13NO2**

Vibrational wavenumbers, cm⁻¹: 47, 65, 88, 154, 173, 212, 240, 261, 281, 290, 311, 361, 374, 382, 409, 487, 553, 557, 586, 626, 640, 694, 777, 797, 808, 836, 872, 952, 958, 969, 973, 1000, 1043, 1055, 1076, 1090, 1145, 1169, 1219, 1239, 1246, 1249, 1292, 1315, 1375, 1399, 1402, 1430, 1470, 1478, 1484, 1492, 1495, 1509, 1522, 1536, 1607, 1633, 1804, 3033, 3038, 3042, 3104, 3105, 3112, 3146, 3148, 3151, 3171, 3199, 3218, 3758
Zero-point energy: 5.873 eV
Entropy at 298.15 K (vibrations below 60 cm^-1 counted as 60): 458.2 J/(mol K)
Rotational constants (GHz): 0.951, 0.879, 0.537

26
CC(C)(C)c1ncccc1C(=O)O C10H13NO2
C 0.310 2.458 -0.384
H -0.128 -1.621 3.939
O -0.759 -2.150 -1.516
C 0.044 -2.134 -0.619
C -1.406 1.000 -1.433
H 0.166 -2.957 1.840
H 0.370 3.038 -1.305
H 1.174 1.232 -2.504
H -1.700 -0.006 -1.722
C 0.013 -1.240 0.571
H 1.270 2.520 0.129
C 1.050 0.506 -1.700
H -0.442 2.900 0.263
C -0.036 1.011 -0.743
H 2.008 0.410 -1.187
H -1.365 1.624 -2.327
H -0.463 0.840 3.706
O 1.065 -3.014 -0.554
H 0.968 -3.590 -1.323
C -0.108 0.165 0.530
C 0.036 -1.885 1.806
H -2.164 1.412 -0.766
N -0.273 0.853 1.665
C -0.303 0.217 2.835
H 0.801 -0.442 -2.167
C -0.128 -1.150 2.967

**C[Si](C)(C)[C@H]1C[C@H](C#Cc2ncn[nH]2)[C@@H](C(F)(F)F)C1, C13H18F3N3Si**

Vibrational wavenumbers, cm⁻¹: 13, 16, 23, 30, 41, 64, 87, 98, 129, 138, 149, 159, 160, 167, 180, 196, 205, 228, 251, 282, 315, 337, 353, 406, 423, 461, 503, 513, 551, 568, 572, 598, 635, 667, 676, 692, 699, 703, 722, 738, 746, 765, 806, 844, 861, 862, 881, 888, 907, 930, 943, 964, 976, 999, 1045, 1063, 1083, 1098, 1139, 1143, 1190, 1202, 1213, 1218, 1229, 1279, 1287, 1288, 1290, 1290, 1298, 1298, 1304, 1310, 1348, 1354, 1362, 1414, 1426, 1459, 1460, 1460, 1471, 1472, 1477, 1481, 1490, 1505, 1579, 2310, 3000, 3026, 3026, 3027, 3043, 3048, 3078, 3101, 3107, 3108, 3109, 3110, 3111, 3111, 3114, 3122, 3276, 3672
Zero-point energy: 8.099 eV
Entropy at 298.15 K (vibrations below 60 cm^-1 counted as 60): 648.9 J/(mol K)
Rotational constants (GHz): 0.336, 0.171, 0.125

38
C[Si](C)(C)[C@H]1C[C@H](C#Cc2ncn[nH]2)[C@@H](C(F)(F)F)C1 C13H18F3N3Si
C -0.443 0.448 1.646
H -4.416 -2.207 2.993
C 2.516 -1.934 -1.596
C -1.618 -0.396 1.451
H 3.389 -2.177 -2.204
H -1.641 1.930 0.574
H 2.835 0.409 -3.860
F 0.925 2.873 2.333
C 0.726 0.252 -0.460
H 3.948 0.318 0.282
C 0.345 1.733 -0.323
C -0.301 2.965 1.792
H 1.235 2.331 -0.116
H 1.652 -2.428 -2.042
H -0.308 0.609 2.716
H -5.907 -3.567 -0.495
N -4.183 -2.341 -0.155
N -4.505 -2.364 2.005
C -2.580 -1.093 1.233
C 3.747 0.721 -0.712
F -0.352 4.126 1.131
C -0.608 1.800 0.891
F -1.167 3.049 2.810
H 2.673 -2.365 -0.606
C -5.272 -3.063 0.212
H 0.824 -1.271 1.137
C -3.718 -1.909 1.008
H 1.694 0.232 1.478
H 3.624 1.801 -0.616
H 1.850 1.699 -3.175
H 4.635 0.546 -1.321
C 1.985 0.616 -3.209
H -0.114 -0.280 -0.924
Si 2.257 -0.087 -1.500
H -0.120 2.140 -1.219
C 0.806 -0.191 1.002
H 1.097 0.184 -3.673
N -5.512 -3.109 1.511